# Bonds broken and formed, calculated (gas phase, 298.15 K, bond dissociation enthalpies in kJ/mol, machine-learned potential, ±3 kJ/mol)

O=S(=O)(CC(F)(F)F)NCC(F)(F)F + ClCl -> Cl + O=S(=O)(CC(F)(F)F)NC(Cl)C(F)(F)F
Broken: H-C in O=S(=O)(CC(F)(F)F)NCC(F)(F)F 407, Cl-Cl in ClCl 242
Formed: H-Cl in Cl 431, C-Cl in O=S(=O)(CC(F)(F)F)NC(Cl)C(F)(F)F 319
ΔH = 649 - 750 = -101 kJ/mol

O=S(=O)(CC(F)(F)F)NCCc1ccccc1 + O -> O=S(=O)(CC(F)(F)F)NCCO + c1ccccc1
Broken: C-C in O=S(=O)(CC(F)(F)F)NCCc1ccccc1 443, O-H in O 496
Formed: C-O in O=S(=O)(CC(F)(F)F)NCCO 401, C-H in c1ccccc1 471
ΔH = 939 - 872 = 67 kJ/mol